**Calculated bonds broken and formed (gas phase, 298.15 K, bond dissociation enthalpies in kcal/mol, ±0.5 kcal/mol)**

c1cc2c(cn1)CCO2 + Cl -> Clc1cncc2c1OCC2 + [H][H]; broken C-H in c1cc2c(cn1)CCO2 115.3, Cl-H in Cl 103.0; formed C-Cl in Clc1cncc2c1OCC2 97.2, H-H in [H][H] 104.1; ΔH 218.3 - 201.3 = 17.0 kcal/mol